Conformers (computed, isolated molecules, atoms numbered as in the SMILES, hydrogens last, ±0.1 kcal/mol)

COC(=O)c1noc(/C=N\[C@]2(C(=O)c3ccon3)NC[C@@H]2CO)n1

conformer,shape,relative energy (kcal/mol)
1,C1-O2-C3-O4 0°; O2-C3-C5-N6 -4°; O7-C8-C9-N10 175°; C9-N10-C11-C12 72°; N10-C11-C12-O13 21°,0.00
2,C1-O2-C3-O4 1°; O2-C3-C5-N6 14°; O7-C8-C9-N10 160°; C9-N10-C11-C12 92°; N10-C11-C12-O13 -136°,0.95
3,C1-O2-C3-O4 3°; O2-C3-C5-N6 179°; O7-C8-C9-N10 -166°; C9-N10-C11-C12 56°; N10-C11-C12-O13 28°; hydrogen bond O23-H···N10 2.04 Å,2.36
4,C1-O2-C3-O4 0°; O2-C3-C5-N6 -1°; O7-C8-C9-N10 -3°; C9-N10-C11-C12 -62°; N10-C11-C12-O13 -14°,3.77
5,C1-O2-C3-O4 1°; O2-C3-C5-N6 1°; O7-C8-C9-N10 -15°; C9-N10-C11-C12 -47°; N10-C11-C12-O13 138°,4.88

O=[N+]([O-])c1cocc1C1CC1

conformer,shape,relative energy (kcal/mol)
1,O1-N2-C4-C5 -175°; C7-C8-C9-C10 -19°,0.00
2,O1-N2-C4-C5 179°; C7-C8-C9-C10 -142°,1.74

CC(C)(C)c1cc(/C=N/O)cc(S(=O)(=O)Nc2ccno2)c1

conformer,shape,relative energy (kcal/mol)
1,C1-C2-C5-C6 3°; C6-C7-C8-N9 -1°; C8-N9-O10-H34 180°; C11-C12-S13-O14 21°; C12-S13-N16-C17 -61°,0.00
2,C1-C2-C5-C6 -178°; C6-C7-C8-N9 0°; C8-N9-O10-H34 -180°; C11-C12-S13-O14 -154°; C12-S13-N16-C17 63°,0.19
3,C1-C2-C5-C6 -61°; C6-C7-C8-N9 0°; C8-N9-O10-H34 180°; C11-C12-S13-O14 -154°; C12-S13-N16-C17 -62°,0.65
4,C1-C2-C5-C6 121°; C6-C7-C8-N9 179°; C8-N9-O10-H34 -180°; C11-C12-S13-O14 -158°; C12-S13-N16-C17 -61°,0.81
5,C1-C2-C5-C6 -118°; C6-C7-C8-N9 178°; C8-N9-O10-H34 -179°; C11-C12-S13-O14 -154°; C12-S13-N16-C17 50°,2.86

CC(=O)N[C@H]1C[C@H](B(O)O)[C@H]([P@@](C)CF)CN1

conformer,shape,relative energy (kcal/mol)
1,C1-C2-N4-C5 -174°; C2-N4-C5-C6 72°; C6-C7-B8-O9 18°; C7-B8-O9-H26 -11°; C7-B8-O10-H27 6°; N4 on C5 equatorial; B8 on C7 axial; P12 on C11 equatorial,0.00
2,C1-C2-N4-C5 178°; C2-N4-C5-C6 177°; C6-C7-B8-O9 173°; C7-B8-O9-H26 178°; C7-B8-O10-H27 -8°; N4 on C5 axial; B8 on C7 equatorial; P12 on C11 axial; hydrogen bond N17-H···O3 2.30 Å,1.61
3,C1-C2-N4-C5 172°; C2-N4-C5-C6 171°; C6-C7-B8-O9 -49°; C7-B8-O9-H26 -179°; C7-B8-O10-H27 177°; N4 on C5 equatorial; B8 on C7 axial; P12 on C11 equatorial,4.59
4,C1-C2-N4-C5 11°; C2-N4-C5-C6 94°; C6-C7-B8-O9 -56°; C7-B8-O9-H26 -180°; C7-B8-O10-H27 2°; N4 on C5 equatorial; B8 on C7 axial; P12 on C11 equatorial,5.43
5,C1-C2-N4-C5 175°; C2-N4-C5-C6 167°; C6-C7-B8-O9 82°; C7-B8-O9-H26 -175°; C7-B8-O10-H27 177°; N4 on C5 equatorial; B8 on C7 axial; P12 on C11 equatorial,5.53